Enthalpies of isomers, calculated (gas phase, 298.15 K, ±0.3 kcal/mol)

C10H17N3OS:

isomer: enthalpy above the lowest of these (kcal/mol)
CC(C)c1nsc(C(C)(C)C/C=N\O)n1: 0.2
CC(C)c1nsc(C(C)(C)C/C=N/O)n1: 0.0

C3H11NSSi:

CN(C)C[SiH2]S: 8.4
CS[SiH2]CCN: 0.0
NC[C@@H](S)C[SiH3]: 18.8
NC[C@@H]([SiH3])CS: 22.1